Computed bond strengths (gas phase, 298.15 K, ±2 kJ/mol)

COC(=O)c1cccc(CCl)c1

| bond | radicals formed | bond dissociation enthalpy (kJ/mol) |
| --- | --- | --- |
| C-Cl | [CH2]c1cccc(C(=O)OC)c1 + [Cl] | 299.6 |
| C-H | COC(=O)c1cccc([CH]Cl)c1 + [H] | 361.9 |
| C-O | [CH3] + [O]C(=O)c1cccc(CCl)c1 | 368.1 |
| C-H | [CH2]OC(=O)c1cccc(CCl)c1 + [H] | 415.4 |
| C-C | COC(=O)c1c[c]ccc1 + [CH2]Cl | 421.7 |
| C-O | C[O] + O=[C]c1cccc(CCl)c1 | 422.1 |
| C-C | CO[C]=O + ClCc1c[c]ccc1 | 450.8 |
| C-H | COC(=O)c1c[c]cc(CCl)c1 + [H] | 473.4 |
| C-H | COC(=O)c1cc[c]c(CCl)c1 + [H] | 473.9 |
| C-H | COC(=O)c1[c]ccc(CCl)c1 + [H] | 477.1 |
| C-H | COC(=O)c1[c]c(CCl)ccc1 + [H] | 477.5 |

COC(=O)C(CC(F)(F)F)OC(C)=O

| bond | radicals formed | bond dissociation enthalpy (kJ/mol) |
| --- | --- | --- |
| C-O | COC(=O)[CH]CC(F)(F)F + CC([O])=O | 338.3 |
| C-C | COC(=O)[CH]OC(C)=O + [CH2]C(F)(F)F | 354.8 |
| C-C | CO[C]=O + CC(=O)O[CH]CC(F)(F)F | 373.3 |
| C-O | [CH3] + CC(=O)OC(CC(F)(F)F)C([O])=O | 377.4 |
| C-H | COC(=O)[C](CC(F)(F)F)OC(C)=O + [H] | 391.7 |
| C-C | COC(=O)C(CC(F)(F)F)O[C]=O + [CH3] | 405.8 |
| C-H | [CH2]C(=O)OC(CC(F)(F)F)C(=O)OC + [H] | 415.6 |
| C-C | [CH2]C(OC(C)=O)C(=O)OC + F[C](F)F | 417.6 |
| C-H | [CH2]OC(=O)C(CC(F)(F)F)OC(C)=O + [H] | 419.3 |
| C-O | C[O] + CC(=O)OC([C]=O)CC(F)(F)F | 423.4 |
| C-O | COC(=O)C([O])CC(F)(F)F + C[C]=O | 426.7 |
| C-H | COC(=O)C([CH]C(F)(F)F)OC(C)=O + [H] | 433.5 |
| C-F | COC(=O)C(C[C](F)F)OC(C)=O + [F] | 531.5 |

CP(C)C1(C(F)F)CNCC2CC21

| bond | radicals formed | bond dissociation enthalpy (kJ/mol) |
| --- | --- | --- |
| C-P | C[P]C + FC(F)[C]1CNCC2CC12 | 271.5 |
| C-P | [CH3] + C[P]C1(C(F)F)CNCC2CC21 | 309.1 |
| C-C | CP(C)[C]1CNCC2CC12 + F[CH]F | 355.6 |
| C-H | CP(C)C1(C(F)F)CN[CH]C2CC21 + [H] | 374.0 |
| C-H | CP(C)C1(C(F)F)[CH]NCC2CC21 + [H] | 374.8 |
| N-H | CP(C)C1(C(F)F)C[N]CC2CC21 + [H] | 403.5 |
| C-H | [CH2]P(C)C1(C(F)F)CNCC2CC21 + [H] | 405.2 |
| C-H | CP(C)C1([C](F)F)CNCC2CC21 + [H] | 416.3 |
| C-H | CP(C)C1(C(F)F)CNCC2C[C]21 + [H] | 433.8 |
| C-H | CP(C)C1(C(F)F)CNC[C]2CC21 + [H] | 446.4 |
| C-H | CP(C)C1(C(F)F)CNCC2[CH]C21 + [H] | 452.8 |
| C-F | CP(C)C1([CH]F)CNCC2CC21 + [F] | 500.0 |

CN(C)COc1cccc(C(F)(F)F)c1

| bond | radicals formed | bond dissociation enthalpy (kJ/mol) |
| --- | --- | --- |
| C-O | [CH2]N(C)C + [O]c1cccc(C(F)(F)F)c1 | 271.8 |
| C-N | [CH3] + C[N]COc1cccc(C(F)(F)F)c1 | 340.2 |
| C-N | C[N]C + [CH2]Oc1cccc(C(F)(F)F)c1 | 345.1 |
| C-H | [CH2]N(C)COc1cccc(C(F)(F)F)c1 + [H] | 394.0 |
| C-H | CN(C)[CH]Oc1cccc(C(F)(F)F)c1 + [H] | 394.1 |
| C-O | CN(C)C[O] + FC(F)(F)c1c[c]ccc1 | 427.8 |
| C-C | CN(C)COc1c[c]ccc1 + F[C](F)F | 462.5 |
| C-H | CN(C)COc1[c]ccc(C(F)(F)F)c1 + [H] | 471.9 |
| C-H | CN(C)COc1c[c]cc(C(F)(F)F)c1 + [H] | 473.2 |
| C-H | CN(C)COc1[c]c(C(F)(F)F)ccc1 + [H] | 475.3 |
| C-H | CN(C)COc1cc[c]c(C(F)(F)F)c1 + [H] | 481.7 |
| C-F | CN(C)COc1cccc([C](F)F)c1 + [F] | 499.5 |

OCCC1C=CC2=CC=CC21

| bond | radicals formed | bond dissociation enthalpy (kJ/mol) |
| --- | --- | --- |
| C-C | [CH2]CO + [CH]1C=CC2=CC=CC12 | 295.4 |
| C-H | OCCC1C=CC2=CC=C[C]21 + [H] | 306.1 |
| C-H | OCC[C]1C=CC2=CC=CC12 + [H] | 325.6 |
| C-C | [CH2]O + [CH2]C1C=CC2=CC=CC21 | 363.5 |
| C-O | [OH] + [CH2]CC1C=CC2=CC=CC21 | 394.8 |
| C-H | O[CH]CC1C=CC2=CC=CC21 + [H] | 397.0 |
| C-H | OC[CH]C1C=CC2=CC=CC21 + [H] | 416.9 |
| O-H | [O]CCC1C=CC2=CC=CC21 + [H] | 438.5 |
| C-H | OCCC1[C]=CC2=CC=CC21 + [H] | 474.9 |
| C-H | OCCC1C=[C]C2=CC=CC21 + [H] | 478.5 |
| C-H | OCCC1C=CC2=C[C]=CC21 + [H] | 479.6 |
| C-H | OCCC1C=CC2=CC=[C]C21 + [H] | 480.0 |
| C-H | OCCC1C=CC2=[C]C=CC21 + [H] | 482.7 |

CN(C)CC(C)(C)C=O

| bond | radicals formed | bond dissociation enthalpy (kJ/mol) |
| --- | --- | --- |
| C-C | [CH2]N(C)C + C[C](C)C=O | 278.0 |
| C-C | C[C](C=O)CN(C)C + [CH3] | 317.2 |
| C-N | [CH3] + C[N]CC(C)(C)C=O | 319.8 |
| C-N | C[N]C + [CH2]C(C)(C)C=O | 326.7 |
| C-C | C[C](C)CN(C)C + [CH]=O | 332.8 |
| C-H | CN(C)CC(C)(C)[C]=O + [H] | 372.2 |
| C-H | CN(C)[CH]C(C)(C)C=O + [H] | 381.3 |
| C-H | [CH2]N(C)CC(C)(C)C=O + [H] | 387.0 |
| C-H | [CH2]C(C)(C=O)CN(C)C + [H] | 424.4 |

CN(C)C(NC(=O)c1ccccc1)N(C)C

| bond | radicals formed | bond dissociation enthalpy (kJ/mol) |
| --- | --- | --- |
| C-N | C[N]C + CN(C)[CH]NC(=O)c1ccccc1 | 320.1 |
| C-N | [CH3] + C[N]C(NC(=O)c1ccccc1)N(C)C | 334.4 |
| C-N | CN(C)[CH]N(C)C + [NH]C(=O)c1ccccc1 | 381.4 |
| C-H | [CH2]N(C)C(NC(=O)c1ccccc1)N(C)C + [H] | 386.4 |
| C-H | CN(C)[C](NC(=O)c1ccccc1)N(C)C + [H] | 399.0 |
| C-N | CN(C)C([NH])N(C)C + O=[C]c1ccccc1 | 412.8 |
| C-C | CN(C)C(N[C]=O)N(C)C + [c]1ccccc1 | 420.9 |
| N-H | CN(C)C([N]C(=O)c1ccccc1)N(C)C + [H] | 439.0 |
| C-H | CN(C)C(NC(=O)c1[c]cccc1)N(C)C + [H] | 463.2 |
| C-H | CN(C)C(NC(=O)c1c[c]ccc1)N(C)C + [H] | 471.7 |
| C-H | CN(C)C(NC(=O)c1cc[c]cc1)N(C)C + [H] | 472.2 |